**Computed bond strengths of CP(C)C1CCC=CC1S (isolated molecules, 298.15 K, from a machine-learned potential, ±0.5 kcal/mol)**

bond	radicals formed	bond dissociation enthalpy (kcal/mol)
C-H	CP(C)C1CCC=[C]C1S + hydrogen atom, [H]	110.5
C-H	CP(C)C1CC[C]=CC1S + hydrogen atom, [H]	109.5
C-H	CP(C)C1[CH]CC=CC1S + hydrogen atom, [H]	96.8
C-H	[CH2]P(C)C1CCC=CC1S + hydrogen atom, [H]	96.7
C-H	CP(C)[C]1CCC=CC1S + hydrogen atom, [H]	92.2
S-H	CP(C)C1CCC=CC1[S] + hydrogen atom, [H]	86.4
C-H	CP(C)C1C[CH]C=CC1S + hydrogen atom, [H]	83.7
C-H	CP(C)C1CCC=C[C]1S + hydrogen atom, [H]	80.5
C-P	methyl radical, [CH3] + C[P]C1CCC=CC1S	74.1
C-P	C[P]C + SC1[CH]CCC=C1	69.1
C-S	CP(C)C1[CH]C=CCC1 + sulfanyl radical, [SH]	58.4